Tautomers (computed, gas phase, 298.15 K, ±0.3 kcal/mol)

tautomer A: tautomer B | ΔH (A to B) (kcal/mol) | ΔG (A to B) (kcal/mol)
- CC(C)(C)C=CS: CC(C)(C)CC=S | 0.8 | 0.8
- [O-][N+](O)=CN=CCCl: O=[N+]([O-])CN=CCCl | -7.1 | -7.8
- OC=Nc1cccnc1: O=CNc1cccnc1 | -9.8 | -9.9
- N=NC1=NSNN1: NNc1nnsn1 | -36.8 | -36.8
- N=NC1=NNSN1: NNc1nnsn1 | -43.0 | -43.1
- NN=c1nns[nH]1: NNc1nnsn1 | -23.8 | -23.6
- CC(=C(O)O)S(C)(=O)=O: CC(C(=O)O)S(C)(=O)=O | -13.3 | -13.4
- CCC(C)(C)C(=N)O: CCC(C)(C)C(N)=O | -10.7 | -11.5